Calculated reaction thermochemistry (isolated molecules, 298.15 K, machine-learned potential, ±0.7 kcal/mol)

reaction	type	heat of reaction (kcal/mol)
COC=Cc1ccncc1 + Cl = COCC(Cl)c1ccncc1	addition of hydrogen chloride to the C=C bond	-7.3
COC=Cc1ccncc1 + O[N+](=O)[O-] = COC=Cc1ccnc([N+](=O)[O-])c1 + O	nitration of the aromatic ring with nitric acid	-29.4
COC=Cc1ccncc1 + [H][H] = COCCc1ccncc1	hydrogenation of the C=C bond	-23.2
COC=Cc1ccncc1 + C=CC=C = COC1CC=CCC1c1ccncc1	Diels-Alder reaction with 1,3-butadiene	-34.8